Enthalpies of homolysis of NC(F)C(=O)NCCO, calculated (isolated molecules, 298.15 K, machine-learned potential, ±0.5 kcal/mol)

bond	radicals formed	enthalpy of homolysis (kcal/mol)
N-H	NC(F)C(=O)[N]CCO + hydrogen atom, [H]	110.6
O-H	NC(F)C(=O)NCC[O] + hydrogen atom, [H]	106.2
C-F	N[CH]C(=O)NCCO + fluorine atom, [F]	104.1
N-H	[NH]C(F)C(=O)NCCO + hydrogen atom, [H]	102.2
C-N	[NH]C(=O)C(N)F + [CH2]CO	99.7
C-N	NC(F)[C]=O + [NH]CCO	99.0
C-O	[CH2]CNC(=O)C(N)F + hydroxyl radical, [OH]	96.3
C-H	NC(F)C(=O)N[CH]CO + hydrogen atom, [H]	94.4
C-H	NC(F)C(=O)NC[CH]O + hydrogen atom, [H]	93.0
C-N	amino radical, [NH2] + O=C([CH]F)NCCO	88.3
C-H	N[C](F)C(=O)NCCO + hydrogen atom, [H]	87.8
C-C	N[CH]F + O=[C]NCCO	86.5
C-C	[CH2]NC(=O)C(N)F + [CH2]O	82.0